Computed isomers of C7H8F2O4 (isolated molecules, 298.15 K, ±1 kJ/mol)

| isomer | relative enthalpy (kJ/mol) |
| --- | --- |
| CC(=O)OCC(=O)/C=C(\O)C(F)F | 0.0 |
| CC(=O)OCC(=O)/C=C(/O)C(F)F | 32.1 |